Reaction thermochemistry (calculated, isolated molecules, 298.15 K, from a machine-learned potential, ±0.7 kcal/mol):

reaction: type; heat of reaction (kcal/mol)
CSC1CN1C(N)=O + O ⇌ CSC1CN1C(=O)O + N: hydrolysis of the C(=O)-N bond; 2.2
CSC1CN1C(N)=O + OO ⇌ CS(=O)C1CN1C(N)=O + O: oxidation of the sulfur atom with hydrogen peroxide; -51.6
CSC1CN1C(N)=O + ClCl ⇌ NC(=O)N1CC1SCCl + Cl: chlorination of a saturated carbon; -27.9
CSC1CN1C(N)=O + ClCl ⇌ CSC1C(Cl)N1C(N)=O + Cl: chlorination of a saturated carbon; -26.7
CSCC(=O)Nc1cccc(C(N)=O)c1 + O[N+](=O)[O-] ⇌ CSCC(=O)Nc1cc(C(N)=O)cc([N+](=O)[O-])c1 + O: nitration of the aromatic ring with nitric acid; -29.1
CSCC(=O)Nc1cccc(C(N)=O)c1 + ClCl ⇌ CSCC(=O)Nc1cc(C(N)=O)ccc1Cl + Cl: chlorination of the aromatic ring; -27.9
CSCC(=O)Nc1cccc(C(N)=O)c1 + OO ⇌ CS(=O)CC(=O)Nc1cccc(C(N)=O)c1 + O: oxidation of the sulfur atom with hydrogen peroxide; -53.9
CSCC(=O)Nc1cccc(C(N)=O)c1 + ClCl ⇌ CSCC(=O)Nc1ccc(Cl)c(C(N)=O)c1 + Cl: chlorination of the aromatic ring; -26.6